Calculated enthalpies of isomers (gas phase, 298.15 K)

C7H10FN5O3S3 (±0.3 kcal/mol)

isomer                                              ΔH relative to the lowest isomer listed (kcal/mol)
CS[C@@]1(S(C)(=O)=O)N[C@@H](/N=C/c2nnon2)S[C@H]1F   0.0
CS[C@@]1(S(C)(=O)=O)N[C@@H](/N=C/c2nnon2)S[C@@H]1F  0.4
CS[C@@]1(S(C)(=O)=O)N[C@@H](/N=C\c2nnon2)S[C@@H]1F  2.1
CS[C@@]1(S(C)(=O)=O)N[C@@H](/N=C\c2nnon2)S[C@H]1F   4.3

C6H8FNO3 (±0.2 kcal/mol)

isomer                ΔH relative to the lowest isomer listed (kcal/mol)
O=C(O)CCC(=O)/N=C\CF  0.0
O=C(O)CCC(=O)/N=C/CF  0.2

C8H12O4 (±0.5 kcal/mol)

isomer                    ΔH relative to the lowest isomer listed (kcal/mol)
C=C(C)COC(=O)OCC(C)=O     0.0
C=CCCOC(=O)OC[C@@H]1CO1   31.1
O=C(OCC1CC1)OC[C@@H]1CO1  36.8
CC#CCOC(=O)OCCOC          40.9